Calculated geometry (gas phase, Å, at the energy minimum)

C[C@H]([C@H]1CCCc2cnn(C)c21)n1cnnc1B(O)O, C12H18BN5O2

Rotational constants (GHz): 0.583, 0.243, 0.206

38
C[C@H]([C@H]1CCCc2cnn(C)c21)n1cnnc1B(O)O C12H18BN5O2
C -1.3539 1.1665 -1.3399
C -0.2890 0.1110 -1.0939
C 0.1871 0.0268 0.3745
C 1.0355 1.2483 0.7704
C 1.1630 1.4283 2.2811
C -0.1989 1.7272 2.9066
C -1.1638 0.6782 2.4563
C -2.3454 0.1681 3.0221
N -2.8276 -0.8508 2.3154
N -1.9641 -1.0070 1.2935
C -2.1939 -2.0736 0.3460
C -0.9540 -0.0997 1.3352
N 0.8655 0.3164 -1.9720
C 1.3469 1.4810 -2.4753
N 2.4550 1.2885 -3.1515
N 2.7187 -0.0520 -3.0876
C 1.7660 -0.6302 -2.3765
B 1.8081 -2.1727 -2.1578
O 2.8281 -2.8671 -2.7104
O 0.8471 -2.8125 -1.4317
H -1.6239 1.1920 -2.3942
H -2.2416 0.9242 -0.7586
H -1.0302 2.1617 -1.0409
H -0.6932 -0.8574 -1.3780
H 0.8141 -0.8683 0.4463
H 0.5813 2.1555 0.3615
H 2.0217 1.1569 0.3150
H 1.8644 2.2357 2.4917
H 1.5720 0.5175 2.7255
H -0.5297 2.7235 2.5996
H -0.1283 1.7395 3.9947
H -2.8583 0.4833 3.9154
H -2.7446 -1.7174 -0.5252
H -1.2443 -2.4956 0.0258
H -2.7834 -2.8319 0.8500
H 0.8690 2.4338 -2.3385
H 3.4124 -2.2691 -3.1915
H 1.0122 -3.7586 -1.4030

C[C@H]([C@@H]1CCCc2cnn(C)c21)n1cnnc1B(O)O, C12H18BN5O2

Rotational constants (GHz): 0.478, 0.355, 0.319

38
C[C@H]([C@@H]1CCCc2cnn(C)c21)n1cnnc1B(O)O C12H18BN5O2
C 1.8726 -0.3186 -2.3902
C 0.7760 -0.0068 -1.3839
C 1.3358 0.0266 0.0651
C 1.5490 -1.3591 0.7063
C 0.3087 -1.9533 1.3863
C -0.2380 -1.0571 2.4993
C -0.2654 0.3666 2.0446
C -0.8892 1.5185 2.5596
N -0.5356 2.6122 1.8860
N 0.3237 2.1787 0.9463
C 0.8546 3.1171 -0.0103
C 0.4923 0.8348 0.9909
N -0.3317 -0.9499 -1.5316
C -0.2513 -2.2662 -1.8612
N -1.4128 -2.8611 -1.7463
N -2.2954 -1.9048 -1.3179
C -1.6449 -0.7613 -1.1926
B -2.4292 0.5131 -0.7384
O -1.8928 1.7527 -0.8773
O -3.6794 0.3430 -0.2483
H 2.6013 0.4900 -2.3861
H 2.3999 -1.2392 -2.1424
H 1.4649 -0.4103 -3.3951
H 0.3572 0.9719 -1.6114
H 2.3160 0.5054 -0.0278
H 1.9294 -2.0584 -0.0409
H 2.3360 -1.2541 1.4567
H 0.5754 -2.9271 1.7979
H -0.4797 -2.1350 0.6580
H 0.3966 -1.1415 3.3859
H -1.2323 -1.3953 2.7926
H -1.5692 1.6056 3.3905
H 0.1991 3.2003 -0.8762
H 0.9365 4.0822 0.4790
H 1.8425 2.7917 -0.3304
H 0.6552 -2.7484 -2.1789
H -2.4538 2.4264 -0.4836
H -3.9221 -0.5892 -0.2742

C[C@@H]([C@H]1CCNC1)[C@@H]1Cc2ccnnc2C1, C13H19N3

Rotational constants (GHz): 1.441, 0.238, 0.227

35
C[C@@H]([C@H]1CCNC1)[C@@H]1Cc2ccnnc2C1 C13H19N3
C 1.8239 -0.5733 1.2565
C 0.5555 0.2270 0.9662
C 0.9141 1.5908 0.3779
C -0.2805 2.5368 0.1620
C 0.2739 3.9540 0.4553
N 1.7027 3.8159 0.7739
C 1.8448 2.4430 1.2504
C -0.4382 -0.5124 0.0666
C -1.0203 -1.8177 0.6558
C -1.4616 -2.5671 -0.5668
C -2.3221 -3.6179 -0.7585
C -2.4726 -4.0479 -2.0823
N -1.8501 -3.5121 -3.1269
N -1.0074 -2.4856 -2.9376
C -0.8308 -2.0451 -1.7044
C 0.0806 -0.9106 -1.3308
H 2.4136 -0.0853 2.0308
H 2.4514 -0.6513 0.3677
H 1.6078 -1.5829 1.6028
H 0.0442 0.4119 1.9200
H 1.4200 1.4293 -0.5810
H -1.0831 2.2916 0.8606
H -0.6902 2.4570 -0.8439
H 0.1436 4.6406 -0.3783
H -0.2358 4.3854 1.3167
H 2.2355 3.9079 -0.0819
H 1.5107 2.3967 2.2926
H 2.8875 2.1343 1.2177
H -1.2920 0.1511 -0.0972
H -1.8282 -1.6325 1.3628
H -0.2539 -2.3956 1.1777
H -2.8655 -4.0947 0.0456
H -3.1344 -4.8671 -2.3274
H 0.0466 -0.0997 -2.0555
H 1.1101 -1.2748 -1.2873

C[C@H]([C@H]1CCNC1)[C@@H]1S[C@@H]2NCC[C@H]12, C11H20N2S

Rotational constants (GHz): 1.338, 0.348, 0.322

34
C[C@H]([C@H]1CCNC1)[C@@H]1S[C@@H]2NCC[C@H]12 C11H20N2S
C 2.2750 -0.1207 -0.2144
C 0.7645 0.0957 -0.2058
C 0.2539 0.8284 1.0463
C 0.5475 0.1096 2.3827
C 1.1000 1.2178 3.2894
N 1.7780 2.1646 2.4035
C 0.8970 2.2283 1.2351
C 0.0428 -1.2301 -0.3669
S 0.4956 -2.2201 -1.8525
C -1.3391 -2.2835 -1.9107
N -1.8937 -1.7277 -3.1205
C -1.8137 -0.2745 -2.9470
C -2.0472 -0.0175 -1.4512
C -1.4583 -1.2504 -0.7477
H 2.5927 -0.7981 0.5788
H 2.5823 -0.5583 -1.1640
H 2.8156 0.8188 -0.0979
H 0.5228 0.7191 -1.0733
H -0.8260 0.9469 0.9380
H 1.3059 -0.6628 2.2509
H -0.3375 -0.3717 2.7975
H 0.2821 1.7451 3.7844
H 1.7789 0.8546 4.0580
H 2.6604 1.7539 2.1197
H 0.1206 2.9672 1.4398
H 1.4472 2.5643 0.3571
H 0.2140 -1.8381 0.5229
H -1.7192 -3.2844 -1.7276
H -2.8601 -2.0183 -3.2079
H -2.5351 0.2236 -3.5905
H -0.8141 0.0488 -3.2369
H -3.1197 0.0167 -1.2534
H -1.6213 0.9251 -1.1142
H -2.0916 -1.5722 0.0783

C[C@H](C1CCNCC1)[C@H]1CCCc2cnncc21, C15H23N3

Rotational constants (GHz): 0.974, 0.225, 0.206

41
C[C@H](C1CCNCC1)[C@H]1CCCc2cnncc21 C15H23N3
C -1.5832 0.7313 -1.3127
C -0.4140 0.4276 -0.3770
C 0.8645 0.0411 -1.1385
C 1.3857 1.1716 -2.0267
C 2.6870 0.7588 -2.6971
N 2.4553 -0.4414 -3.4903
C 2.0549 -1.5626 -2.6510
C 0.7361 -1.2388 -1.9642
C -0.8214 -0.6387 0.6772
C 0.3363 -1.1113 1.5632
C 0.8554 0.0350 2.4250
C -0.2272 0.5156 3.3905
C -1.6140 0.4709 2.8049
C -2.7049 0.9631 3.5319
N -3.9709 0.8947 3.1463
N -4.2587 0.2883 1.9894
C -3.2645 -0.1838 1.2505
C -1.9050 -0.1057 1.5813
H -2.4226 1.1577 -0.7676
H -1.9340 -0.1721 -1.8140
H -1.2987 1.4497 -2.0784
H -0.1858 1.3523 0.1649
H 1.6500 -0.1327 -0.3945
H 0.6641 1.4115 -2.8084
H 1.5442 2.0719 -1.4274
H 3.0426 1.5493 -3.3572
H 3.4540 0.5985 -1.9219
H 3.2890 -0.6798 -4.0094
H 2.8091 -1.7891 -1.8792
H 1.9483 -2.4468 -3.2787
H 0.4421 -2.0800 -1.3324
H -0.0321 -1.1128 -2.7298
H -1.2293 -1.4973 0.1355
H -0.0308 -1.9114 2.2123
H 1.1372 -1.5398 0.9632
H 1.1744 0.8575 1.7828
H 1.7335 -0.2770 2.9899
H -0.0127 1.5242 3.7473
H -0.2313 -0.1249 4.2768
H -2.5480 1.4440 4.4905
H -3.5747 -0.6685 0.3329

C[C@H](C1CCNCC1)[C@@H]1CCCc2cnncc21, C15H23N3

Rotational constants (GHz): 0.776, 0.259, 0.228

41
C[C@H](C1CCNCC1)[C@@H]1CCCc2cnncc21 C15H23N3
C 1.7868 0.0114 -0.9697
C 0.4717 0.4686 -0.3347
C 0.7092 1.6300 0.6519
C 1.3187 2.8609 -0.0357
C 0.3141 3.5618 -0.9394
N -0.8513 3.9556 -0.1548
C -1.5198 2.8043 0.4408
C -0.5548 2.0995 1.3830
C -0.2819 -0.7132 0.3184
C 0.4620 -1.2839 1.5285
C -0.0854 -2.6406 1.9508
C 0.1449 -3.6525 0.8374
C -0.4076 -3.1388 -0.4617
C -0.7700 -4.0141 -1.4923
N -1.3031 -3.6493 -2.6492
N -1.5415 -2.3510 -2.8623
C -1.2129 -1.4749 -1.9224
C -0.6174 -1.7907 -0.6923
H 2.5600 -0.1424 -0.2157
H 2.1605 0.7499 -1.6757
H 1.6584 -0.9220 -1.5181
H -0.1656 0.8383 -1.1399
H 1.4273 1.2777 1.3990
H 1.6267 3.5694 0.7359
H 2.2088 2.5952 -0.6051
H 0.0468 2.9040 -1.7803
H 0.7628 4.4597 -1.3635
H -1.5004 4.4665 -0.7371
H -2.3887 3.1592 0.9946
H -1.8844 2.0937 -0.3183
H -1.0598 1.2757 1.8879
H -0.2598 2.8147 2.1538
H -1.2467 -0.3329 0.6695
H 1.5219 -1.3994 1.2863
H 0.4038 -0.5747 2.3548
H 0.3950 -2.9756 2.8700
H -1.1564 -2.5602 2.1557
H -0.3154 -4.6135 1.0705
H 1.2180 -3.8358 0.7286
H -0.6256 -5.0817 -1.3743
H -1.4489 -0.4491 -2.1748